Relaxed molecules, calculated positions (Å). Atoms in no particular order

atom	x (Å)	y (Å)	z (Å)
C1	1.024	-1.104	-0.569
H2	-0.827	0.656	-1.612
H3	0.417	-1.067	2.115
H4	-1.653	-1.547	-0.923
H5	1.446	1.575	-1.217
C6	-0.518	0.894	-0.592
H7	-0.570	0.396	2.107
F8	0.097	3.051	-1.341
H9	-1.135	-2.271	0.601
H10	0.802	-1.266	-1.625
H11	1.946	-0.527	-0.499
C12	0.577	1.933	-0.666
H13	1.140	0.472	1.669
H14	-1.378	1.346	-0.093
C15	0.234	-0.129	1.589
H16	0.893	2.267	0.322
C17	-0.140	-0.405	0.134
H18	-2.207	-0.868	0.610
H19	1.210	-2.076	-0.111
C20	-1.357	-1.327	0.104

SMILES: CC(C)(C)CCF

atom	x (Å)	y (Å)	z (Å)
C1	1.880	-0.941	-0.405
O2	3.010	0.098	1.400
H3	3.583	-0.028	2.157
C4	0.504	-0.469	0.042
H5	-2.074	1.036	-2.368
F6	-2.495	0.228	2.034
H7	0.604	0.409	0.682
H8	2.390	-1.883	1.459
O9	0.073	0.968	-1.889
C10	-1.837	0.152	-0.715
O11	-2.619	0.480	-1.797
O12	-1.764	1.264	0.211
H13	3.773	-1.553	0.401
F14	-2.520	2.378	1.897
H15	1.791	-1.877	-0.962
H16	2.321	-0.206	-1.080
C17	2.820	-1.157	0.759
C18	-2.665	1.265	1.199
F19	-3.922	1.196	0.763
H20	-2.294	-0.697	-0.210
H21	-0.440	-0.970	-1.827
C22	-0.400	-0.134	-1.126
H23	0.258	1.686	-1.275
H24	0.025	-1.245	0.647

SMILES: OCCC[C@H](O)[C@H](O)OC(F)(F)F

atom	x (Å)	y (Å)	z (Å)
F1	-0.129	-3.663	1.426
N2	0.213	-2.016	-2.021
C3	-0.783	1.906	1.744
H4	-1.158	-2.673	-0.513
C5	0.379	1.601	-0.771
C6	0.155	2.835	1.284
C7	-0.414	-1.910	-0.732
O8	0.004	-0.186	-3.494
C9	-0.553	0.670	-0.319
C10	0.519	3.949	2.111
C11	-0.941	-0.510	-1.155
H12	-1.858	0.115	1.296
H13	0.729	-2.764	-2.455
H14	-2.019	-0.533	-1.323
F15	1.787	-2.756	1.807
C16	-1.132	0.835	0.940
C17	0.733	2.683	0.026
H18	-1.228	2.032	2.721
H19	0.818	1.492	-1.752
N20	0.809	4.848	2.782
C21	0.885	-2.987	0.878
O22	0.492	-1.809	0.361
F23	1.419	-3.791	-0.051
H24	1.453	3.408	-0.324
C25	-0.176	-0.776	-2.468

SMILES: N#Cc1ccc([C@H]2C(=O)N[C@H]2OC(F)(F)F)cc1

atom	x (Å)	y (Å)	z (Å)
H1	2.586	0.843	2.134
C2	2.625	0.840	1.040
H3	3.715	2.543	0.736
C4	-0.926	-1.036	-0.458
H5	1.680	0.861	-1.495
H6	0.783	-0.599	2.418
H7	-1.268	-1.723	1.530
H8	-3.460	0.110	-0.280
H9	-0.344	-0.270	-2.384
C10	-3.384	-0.372	-1.252
C11	1.037	0.293	-0.838
C12	-0.102	-0.329	-1.330
H13	-4.364	-0.688	-1.602
O14	-2.977	-2.607	0.075
H15	2.110	2.800	0.779
S16	-2.393	-1.863	-1.063
C17	1.366	0.199	0.516
N18	2.824	2.162	0.450
C19	0.534	-0.524	1.367
H20	3.481	0.225	0.754
H21	-2.913	0.286	-1.981
C22	-0.613	-1.151	0.886

SMILES: C[S@](=O)c1ccc(CN)cc1